Reaction enthalpies from bond strengths, computed (isolated molecules, 298.15 K, bond dissociation enthalpies in kcal/mol, from a machine-learned potential, ±0.5 kcal/mol):

C=C(C)CC(=N)OC + S (hydrogen sulfide) → COC(=N)CS + C=CC (propene)
Broken: C-C in C=C(C)CC(=N)OC 93.1, S-H in S (hydrogen sulfide) 90.9
Formed: C-S in COC(=N)CS 68.6, C-H in C=CC (propene) 107.6
ΔH = 184.0 - 176.2 = 7.8 kcal/mol